**Computed geometry (gas phase, Å, at the energy minimum)**

42
C12H21N5O3S
H -3.863 -3.471 2.497
H 2.010 3.260 -2.426
H -2.630 -2.142 -0.967
C 2.377 3.049 -1.423
N -0.641 2.447 -2.429
O -1.178 2.223 0.036
H -1.014 1.499 -2.471
N 5.669 2.874 -0.198
H 1.209 0.721 -2.071
H 3.847 1.892 -2.543
H 1.448 2.424 0.445
S -0.346 2.921 -0.895
N -0.425 -1.584 1.585
H 2.659 3.989 -0.961
H 3.414 -0.164 -1.432
C 3.027 0.710 -0.913
H -0.482 -1.472 3.659
H 0.964 -0.263 0.723
C -0.431 -0.563 -0.665
C -1.225 -1.318 0.393
H -1.727 -0.560 2.791
C -3.120 -2.811 2.051
N 0.780 -0.121 -0.262
H -1.939 -4.258 1.067
H -1.185 -3.100 -0.813
H 3.305 0.631 0.139
O -0.315 4.350 -0.905
C 1.301 2.313 -0.633
C -1.179 -1.511 2.822
O -0.891 -0.361 -1.784
C 1.513 0.843 -1.030
N -2.044 -2.659 3.032
C -2.614 -3.457 0.764
C 4.744 2.506 -0.788
H 0.015 -2.495 1.522
H -1.987 -0.592 0.689
H -3.454 -3.933 0.256
C 3.560 2.036 -1.503
H -1.182 3.144 -2.919
H -2.431 -2.612 3.966
C -1.917 -2.527 -0.240
H -3.626 -1.858 1.835

Structure: N#C[C@@H]1C[C@@H](S(N)(=O)=O)[C@H](NC(=O)[C@H]2CCCNCN2)C1

42
C12H21N5O3S
H -1.666 2.337 0.724
N -1.711 2.498 -2.174
H -0.974 4.561 0.174
N 1.202 -2.054 0.042
H -1.924 -4.691 0.524
C -1.131 -2.722 0.819
H 2.147 2.423 0.203
C 0.385 1.732 1.240
N 0.479 -3.682 -1.712
O -0.944 -0.379 2.431
H 0.648 -2.545 1.980
H -1.702 -2.695 1.745
H 1.614 -1.987 -1.968
H -1.691 -2.117 0.101
C 0.792 -2.320 -1.335
H 0.219 3.933 -0.955
H -0.845 -5.253 -1.546
H -1.206 2.813 -2.989
H -1.584 -3.672 -1.700
C -0.089 -0.616 1.592
C 0.208 -2.041 1.115
H 1.283 0.039 0.276
C -0.182 3.828 0.052
H -0.034 1.802 2.244
O 0.510 1.436 -1.828
H 1.985 -2.640 0.288
S -0.799 1.493 -1.247
H -0.196 -4.675 0.823
H 2.287 2.513 1.970
C 0.972 4.020 1.054
N 2.624 5.907 0.309
C 1.895 5.076 0.649
C -0.775 -4.219 -1.208
H -2.600 2.077 -2.400
H -0.070 -1.693 -1.562
H 0.572 4.284 2.035
N 0.674 0.348 1.021
C -1.001 -4.150 0.300
C 1.608 2.632 1.129
O -1.562 0.306 -1.021
C -0.670 2.387 0.287
H 1.250 -4.295 -1.481

Structure: N#C[C@@H]1C[C@H](NC(=O)[C@H]2CCCNCN2)[C@H](S(N)(=O)=O)C1

29
C9H18FN
C -1.142 -0.150 -2.310
H -2.032 -0.212 -1.688
H 2.205 -0.815 -1.842
H -0.201 2.520 1.545
C -0.198 1.457 1.795
C 1.530 0.232 0.537
C 1.251 0.942 1.877
C -0.873 0.675 0.659
H 1.166 -1.186 -3.225
C 0.108 -0.451 -1.509
H -1.656 1.283 0.198
H -2.079 -1.088 0.336
H 0.433 1.491 -0.797
H 1.648 -0.840 0.691
C 0.296 0.505 -0.337
H 2.441 0.594 0.063
H -1.238 -0.860 -3.130
H -2.337 -0.260 1.864
N -0.674 -1.495 1.893
H -0.165 -2.062 1.228
H -1.081 0.856 -2.726
H 1.527 0.497 -2.816
F -0.043 -1.763 -0.998
C -1.566 -0.590 1.164
H -0.732 1.341 2.738
H 1.357 0.241 2.700
C 1.332 -0.492 -2.403
H 1.948 1.763 2.044
H -1.224 -2.134 2.449

Structure: CC(C)(F)[C@@H]1CCC[C@@H]1CN

52
C18H29N3OS
H -1.812 -0.530 2.647
C 0.374 -2.034 -0.342
H -0.617 0.443 -4.458
H 2.329 0.877 0.741
H -1.342 1.758 0.065
C -0.349 0.012 -2.395
C 0.639 0.300 -1.253
C 0.535 -0.546 0.041
H 2.197 -0.376 -3.608
N 0.096 1.084 1.794
C 0.679 1.962 -3.715
H 1.573 2.074 -3.100
H 1.865 -2.907 0.948
C -1.754 0.558 -2.173
H -0.669 -2.218 -0.612
C 0.212 0.509 -3.746
H 0.955 -2.169 -1.258
H 1.659 -0.065 -5.251
C 0.838 -3.113 0.640
H 0.989 -1.426 -4.350
C -2.398 0.141 -0.859
H -1.735 1.652 -2.211
H -0.441 -1.072 -2.496
S 2.210 -0.451 0.835
H 0.082 1.714 5.843
O 1.458 4.077 4.222
H -0.789 -2.324 3.604
H 0.881 -4.051 0.083
H -1.905 -1.641 1.306
C 1.073 3.306 3.202
H 1.642 0.115 -1.636
C 0.440 2.197 3.673
H -2.445 0.946 1.143
H 0.932 2.297 -4.721
N -0.157 1.106 3.013
C -0.296 -2.050 2.670
N 1.078 3.472 5.425
C -1.713 0.772 0.352
H -3.439 0.469 -0.867
C -0.563 -0.008 1.033
C -1.205 -1.073 1.925
H -2.381 0.230 -3.006
H 0.608 1.359 -0.983
C -0.028 -3.320 1.874
H 0.455 -4.061 2.514
H -0.989 -3.749 1.573
C 1.327 -0.393 -4.265
C 0.474 2.367 5.082
H -0.086 2.633 -3.325
H 0.643 -1.567 2.945
H 1.295 3.663 2.214
H -2.428 -0.948 -0.775

Structure: CC(C)[C@@H]1CCC[C@@]2(/N=N/c3cnoc3)CCCCC[C@@]2(S)C1

52
C18H29N3OS
H -3.932 -0.171 -0.006
C 3.028 -3.561 0.198
H 1.145 4.247 -1.197
C 1.179 1.587 -0.287
H -1.413 -2.634 1.096
C -2.136 0.142 1.137
H 2.003 2.142 -2.178
C 2.315 -2.344 1.872
H 2.795 3.546 2.106
C -1.748 -1.978 -0.929
H 1.246 0.318 -3.507
C -3.501 -0.514 0.934
H 0.059 -1.598 -2.634
H -2.282 1.105 1.627
H 1.962 -0.312 -2.045
H -1.529 -0.461 1.819
H 0.074 1.028 1.440
H -2.409 -3.705 0.156
H 2.905 2.809 -0.204
C 2.063 -2.656 0.503
H 1.185 2.871 2.314
H 1.815 0.732 -0.030
H -1.264 -2.733 -1.549
N 3.338 -3.008 2.332
H -3.569 -2.386 2.006
N 1.088 -2.188 -0.390
H 0.252 2.209 -2.157
H 3.268 -4.095 -0.704
H -4.361 -2.421 0.448
H 1.783 -1.667 2.517
H -4.180 -0.151 1.706
H -2.603 -1.612 -1.506
C 1.096 0.235 -2.428
H -0.639 2.362 0.578
C 1.256 4.148 -0.118
C -2.222 -2.650 0.364
S -2.235 1.507 -1.255
H 1.861 4.984 0.234
C -1.265 0.446 -0.108
C 1.109 1.628 -1.814
C -0.158 -0.611 -2.227
O 3.800 -3.788 1.262
C -0.157 1.389 0.437
C 2.126 2.752 1.774
H 0.269 4.251 0.333
C -3.481 -2.042 0.974
C 1.916 2.826 0.265
H -3.085 0.586 -1.723
C -0.708 -0.836 -0.805
N 0.345 -1.328 0.125
H 2.565 1.796 2.066
H -0.972 -0.197 -2.819

Structure: CC(C)[C@@H]1CCC[C@]2(/N=N/c3cnoc3)CCCCC[C@@]2(S)C1

26
C7H17NSi
H 1.089 -3.252 -0.817
H -2.389 -0.813 -0.765
C 0.109 -2.855 -1.090
C -1.635 -0.395 -1.434
H -0.629 -3.309 -0.427
C 1.343 -0.276 -2.127
C 0.030 1.875 0.721
H 0.755 -1.423 1.455
H -1.489 3.249 0.807
H 0.049 1.710 -0.360
H 2.344 -0.625 -1.871
H -0.111 -3.181 -2.108
H 0.939 -0.164 3.379
H 1.356 0.814 -2.101
Si 0.075 -0.992 -0.953
H 1.133 -0.583 -3.153
H 1.603 1.438 3.023
C 0.732 0.790 2.900
C 0.466 -0.581 0.826
H -1.992 1.708 0.935
N -1.264 2.352 1.217
C 0.420 0.612 1.443
H -0.101 1.275 3.407
H -1.877 -0.716 -2.449
H -1.723 0.691 -1.402
H 0.769 2.650 0.941

Structure: C/C(=C/[Si](C)(C)C)CN